**Electron affinities of radicals, computed (isolated molecules, 298.15 K, ±0.5 kcal/mol)**

radical: anion | electron affinity (kcal/mol)
CCC[N]c1cccc(N)c1: CCC[N-]c1cccc(N)c1 | 37.7
CCCNc1cccc([NH])c1: CCCNc1cccc([NH-])c1 | 36.4
[CH2]C(=O)OCCC(C)C(C)C: [CH2-]C(=O)OCCC(C)C(C)C | 41.9